## Calculated bond lengths and angles (gas phase, atoms numbered as in the SMILES, hydrogens last)

### C1CSCC[C@H]2NCOC[C@H]3CC[C@H]3[C@@H]2C1

bond	length (Å)
C1-C2	1.526
C2-S3	1.815
S3-C4	1.814
C4-C5	1.520
C5-C6	1.535
C6-N7	1.463
N7-C8	1.438
C8-O9	1.415
O9-C10	1.414
C10-C11	1.520
C11-C12	1.547
C12-C13	1.541
C13-C14	1.547
C14-C15	1.521
C15-C16	1.545
C16-C1	1.529
C15-C6	1.541
C14-C11	1.561

angle	value (degrees)
C2-C1-C16	118.2
C1-C2-S3	115.7
C2-S3-C4	102.0
S3-C4-C5	117.0
C4-C5-C6	117.7
C5-C6-N7	109.0
C5-C6-C15	115.8
N7-C6-C15	115.3
C6-N7-C8	122.1
N7-C8-O9	115.2
C8-O9-C10	116.7
O9-C10-C11	114.6
C10-C11-C12	111.2
C10-C11-C14	116.8

### C1CSCC[C@H]2NCOC[C@H]3CC[C@@H]3[C@H]2C1

bond	length (Å)
C1-C2	1.520
C2-S3	1.804
S3-C4	1.819
C4-C5	1.534
C5-C6	1.536
C6-N7	1.465
N7-C8	1.440
C8-O9	1.425
O9-C10	1.420
C10-C11	1.511
C11-C12	1.546
C12-C13	1.545
C13-C14	1.547
C14-C15	1.529
C15-C16	1.541
C16-C1	1.527
C15-C6	1.539
C14-C11	1.547

angle	value (degrees)
C2-C1-C16	115.1
C1-C2-S3	116.7
C2-S3-C4	105.0
S3-C4-C5	116.9
C4-C5-C6	116.7
C5-C6-N7	107.5
C5-C6-C15	114.9
N7-C6-C15	113.8
C6-N7-C8	117.9
N7-C8-O9	115.2
C8-O9-C10	114.2
O9-C10-C11	113.8
C10-C11-C12	118.2
C10-C11-C14	118.1

### C1CSCC[C@H]2NCOC[C@H]3CC[C@@H]3[C@@H]2C1

bond	length (Å)
C1-C2	1.528
C2-S3	1.815
S3-C4	1.823
C4-C5	1.521
C5-C6	1.529
C6-N7	1.466
N7-C8	1.435
C8-O9	1.423
O9-C10	1.417
C10-C11	1.515
C11-C12	1.546
C12-C13	1.545
C13-C14	1.546
C14-C15	1.534
C15-C16	1.541
C16-C1	1.529
C15-C6	1.537
C14-C11	1.546

angle	value (degrees)
C2-C1-C16	117.1
C1-C2-S3	116.0
C2-S3-C4	104.4
S3-C4-C5	118.2
C4-C5-C6	117.2
C5-C6-N7	109.9
C5-C6-C15	115.3
N7-C6-C15	111.6
C6-N7-C8	115.0
N7-C8-O9	116.6
C8-O9-C10	115.2
O9-C10-C11	113.8
C10-C11-C12	117.3
C10-C11-C14	119.8

### C1CSCC[C@H]2NCOC[C@@H]3CC[C@H]3[C@@H]2C1

bond	length (Å)
C1-C2	1.518
C2-S3	1.804
S3-C4	1.818
C4-C5	1.531
C5-C6	1.536
C6-N7	1.471
N7-C8	1.441
C8-O9	1.400
O9-C10	1.422
C10-C11	1.524
C11-C12	1.546
C12-C13	1.543
C13-C14	1.548
C14-C15	1.524
C15-C16	1.543
C16-C1	1.525
C15-C6	1.539
C14-C11	1.546

angle	value (degrees)
C2-C1-C16	114.5
C1-C2-S3	116.0
C2-S3-C4	104.7
S3-C4-C5	117.1
C4-C5-C6	118.0
C5-C6-N7	107.5
C5-C6-C15	117.5
N7-C6-C15	108.8
C6-N7-C8	115.0
N7-C8-O9	111.6
C8-O9-C10	114.1
O9-C10-C11	114.0
C10-C11-C12	118.4
C10-C11-C14	117.8